## Effects of one substituent, calculated (isolated molecules, 298.15 K, from a machine-learned potential, ±0.02 eV)

### Bond dissociation enthalpy

substituent: molecule, product, bond dissociation enthalpy (eV)
- H: COc1ccc(CC(C)=O)cc1, [CH2]c1ccc(OC)cc1 + C[C]=O, 3.077
- bromo: COc1ccc(CC(=O)CBr)cc1, [CH2]c1ccc(OC)cc1 + O=[C]CBr, 3.106
- silyl: COc1ccc(CC(=O)C[SiH3])cc1, [CH2]c1ccc(OC)cc1 + O=[C]C[SiH3], 3.115
- propargyl: C#CCCC(=O)Cc1ccc(OC)cc1, C#CCC[C]=O + [CH2]c1ccc(OC)cc1, 3.119
- acetoxy: COc1ccc(CC(=O)COC(C)=O)cc1, [CH2]c1ccc(OC)cc1 + CC(=O)OC[C]=O, 3.142
- 2-hydroxyethyl: COc1ccc(CC(=O)CCCO)cc1, [CH2]c1ccc(OC)cc1 + O=[C]CCCO, 3.144

- 2-oxopropyl: CC(=O)CCSCc1cccs1, CC(=O)CCS[CH]c1cccs1 + [H], 3.564
- H: CSCc1cccs1, CS[CH]c1cccs1 + [H], 3.580
- trimethylsilyl: C[Si](C)(C)CSCc1cccs1, C[Si](C)(C)CS[CH]c1cccs1 + [H], 3.598
- carboxymethyl: O=C(O)CCSCc1cccs1, O=C(O)CCS[CH]c1cccs1 + [H], 3.622
- 4-methylphenyl: Cc1ccc(CSCc2cccs2)cc1, Cc1ccc(CS[CH]c2cccs2)cc1 + [H], 3.634
- 4-nitrophenyl: O=[N+]([O-])c1ccc(CSCc2cccs2)cc1, O=[N+]([O-])c1ccc(CS[CH]c2cccs2)cc1 + [H], 3.656
- phenoxy: c1ccc(OCSCc2cccs2)cc1, [CH](SCOc1ccccc1)c1cccs1 + [H], 3.683
- 4-pyridyl: c1csc(CSCc2ccncc2)c1, [CH](SCc1ccncc1)c1cccs1 + [H], 3.684

### Proton affinity

substituent: molecule, product, proton affinity (eV)
- cyano: CCc1ccnc(C#N)n1, CCc1ccnc(C#N)[nH+]1, 8.898
- chloro: CCc1ccnc(Cl)n1, CCc1ccnc(Cl)[nH+]1, 9.252
- bromo: CCc1ccnc(Br)n1, CCc1ccnc(Br)[nH+]1, 9.292
- methylsulfonyl: CCc1ccnc(S(C)(=O)=O)n1, CCc1ccnc(S(C)(=O)=O)[nH+]1, 9.366
- H: CCc1ccncn1, CCc1ccnc[nH+]1, 9.445
- mercapto: CCc1ccnc(S)n1, CCc1ccnc(S)[nH+]1, 9.466
- formyl: CCc1ccnc(C=O)n1, CCc1ccnc(C=O)[nH+]1, 9.486
- acetoxy: CCc1ccnc(OC(C)=O)n1, CCc1ccnc(OC(C)=O)[nH+]1, 9.654
- hydroxymethyl: CCc1ccnc(CO)n1, CCc1ccnc(CO)[nH+]1, 9.764
- cyclopropyl: CCc1ccnc(C2CC2)n1, CCc1ccnc(C2CC2)[nH+]1, 9.807
- tert-butyl: CCc1ccnc(C(C)(C)C)n1, CCc1ccnc(C(C)(C)C)[nH+]1, 9.827
- dimethylamino: CCc1ccnc(N(C)C)n1, CCc1ccnc(N(C)C)[nH+]1, 9.990